Computed conformers (isolated molecules, atoms numbered as in the SMILES, hydrogens last, ±0.004 eV):

c1ccc2c(c1)CCNCNC2

conformer	shape	ΔE (eV)
1	differs in other angles	0.000
2	differs in other angles	0.118
3	differs in other angles	0.153
4	differs in other angles	0.216
5	differs in other angles	0.309

c1ccc2c(c1)CCNCS2

conformer	shape	ΔE (eV)
1	differs in other angles	0.000
2	differs in other angles	0.114
3	differs in other angles	0.143
4	differs in other angles	0.269